Calculated conformers (isolated molecules, atoms numbered as in the SMILES, hydrogens last, ±0.004 eV)

COC(=O)[C@@H]1[C@@H]2CCC[C@@H]2O[C@]1(C)SCc1nc[nH]n1:

conformer: shape, energy above the lowest (eV)
- 1: C1-O2-C3-O4 4°; O2-C3-C5-C6 180°; O11-C12-S14-C15 51°; C12-S14-C15-C16 -151°; S14-C15-C16-N17 75°, 0.000
- 2: C1-O2-C3-O4 4°; O2-C3-C5-C6 -173°; O11-C12-S14-C15 49°; C12-S14-C15-C16 108°; S14-C15-C16-N17 -81°, 0.014
- 3: C1-O2-C3-O4 5°; O2-C3-C5-C6 -174°; O11-C12-S14-C15 69°; C12-S14-C15-C16 -57°; S14-C15-C16-N17 111°, 0.015
- 4: C1-O2-C3-O4 -1°; O2-C3-C5-C6 -25°; O11-C12-S14-C15 40°; C12-S14-C15-C16 100°; S14-C15-C16-N17 80°, 0.054
- 5: C1-O2-C3-O4 -2°; O2-C3-C5-C6 12°; O11-C12-S14-C15 69°; C12-S14-C15-C16 -56°; S14-C15-C16-N17 109°, 0.069

COC(=O)[C@@H]1[C@@H]2CCC[C@H]2O[C@@]1(C)SCc1nc[nH]n1:

- 1: C1-O2-C3-O4 -1°; O2-C3-C5-C6 60°; O11-C12-S14-C15 -164°; C12-S14-C15-C16 -61°; S14-C15-C16-N17 -75°, 0.000
- 2: C1-O2-C3-O4 2°; O2-C3-C5-C6 -145°; O11-C12-S14-C15 55°; C12-S14-C15-C16 94°; S14-C15-C16-N17 72°, 0.016
- 3: C1-O2-C3-O4 1°; O2-C3-C5-C6 -148°; O11-C12-S14-C15 -63°; C12-S14-C15-C16 55°; S14-C15-C16-N17 66°, 0.029
- 4: C1-O2-C3-O4 2°; O2-C3-C5-C6 -146°; O11-C12-S14-C15 -45°; C12-S14-C15-C16 -170°; S14-C15-C16-N17 83°, 0.063
- 5: C1-O2-C3-O4 2°; O2-C3-C5-C6 -150°; O11-C12-S14-C15 -176°; C12-S14-C15-C16 92°; S14-C15-C16-N17 68°, 0.069

CC[C@@H]1O[C@H]1S(C)(=O)=O:

- 1: C1-C2-C3-O4 -76°; O4-C5-S6-C7 -61°, 0.000
- 2: C1-C2-C3-O4 161°; O4-C5-S6-C7 -61°, 0.003
- 3: C1-C2-C3-O4 -76°; O4-C5-S6-C7 161°, 0.139

19
CC[C@@H]1O[C@H]1S(C)(=O)=O conformer 1, 0.000 eV
C -1.492 -0.636 -2.686
C -0.185 -0.821 -1.924
C -0.355 -0.496 -0.473
O -0.418 0.905 -0.140
C 0.704 0.158 0.293
S 0.783 -0.122 2.047
C 0.867 1.519 2.686
O -0.457 -0.699 2.471
O 2.026 -0.790 2.295
H -1.836 0.394 -2.607
H -2.270 -1.284 -2.286
H -1.364 -0.873 -3.740
H 0.160 -1.854 -2.004
H 0.593 -0.182 -2.341
H -1.064 -1.089 0.095
H 1.663 0.400 -0.150
H -0.022 2.056 2.368
H 1.775 1.995 2.327
H 0.892 1.418 3.768

19
CC[C@@H]1O[C@H]1S(C)(=O)=O conformer 2, 0.003 eV
C -2.392 1.647 -0.227
C -1.336 1.489 0.861
C -0.630 0.175 0.730
O 0.647 0.045 1.378
C 0.610 0.069 -0.038
S 0.998 -1.475 -0.826
C 2.642 -1.780 -0.268
O 1.018 -1.216 -2.235
O 0.149 -2.490 -0.280
H -2.907 2.600 -0.131
H -1.940 1.601 -1.217
H -3.138 0.855 -0.164
H -1.798 1.539 1.848
H -0.600 2.292 0.808
H -1.230 -0.726 0.797
H 1.049 0.930 -0.531
H 3.292 -0.986 -0.624
H 2.935 -2.735 -0.698
H 2.630 -1.834 0.817

19
CC[C@@H]1O[C@H]1S(C)(=O)=O conformer 3, 0.139 eV
C 2.396 1.940 -0.314
C 0.945 1.537 -0.545
C 0.651 0.200 0.064
O 1.144 -0.943 -0.656
C -0.251 -0.755 -0.579
S -1.091 -1.977 0.409
C -2.617 -1.160 0.759
O -0.368 -2.133 1.634
O -1.372 -3.106 -0.426
H 2.617 2.004 0.751
H 3.069 1.207 -0.756
H 2.606 2.909 -0.761
H 0.272 2.274 -0.102
H 0.728 1.492 -1.612
H 0.779 0.098 1.137
H -0.763 -0.524 -1.508
H -3.202 -1.866 1.343
H -2.419 -0.262 1.337
H -3.126 -0.936 -0.174

Fc1nsc(Oc2ccc(OC(F)(F)F)cc2)n1:

- 1: S4-C5-O6-C7 -2°; C5-O6-C7-C8 -82°; C9-C10-O11-C12 93°; C10-O11-C12-F13 -59°, 0.000
- 2: S4-C5-O6-C7 0°; C5-O6-C7-C8 89°; C9-C10-O11-C12 178°; C10-O11-C12-F13 61°, 0.013
- 3: S4-C5-O6-C7 -177°; C5-O6-C7-C8 63°; C9-C10-O11-C12 173°; C10-O11-C12-F13 -177°, 0.014
- 4: S4-C5-O6-C7 -180°; C5-O6-C7-C8 -58°; C9-C10-O11-C12 -177°; C10-O11-C12-F13 178°, 0.014
- 5: S4-C5-O6-C7 -176°; C5-O6-C7-C8 66°; C9-C10-O11-C12 1°; C10-O11-C12-F13 180°, 0.016